Isomers, computed (gas phase, 298.15 K):

C9H5F6NO2 (±3 kJ/mol):

isomer: ΔH relative to the lowest isomer listed (kJ/mol)
O=C(c1ccccn1)[C@H](OC(F)(F)F)C(F)(F)F: 102.1
O=C(O)N(c1ccc(C(F)(F)F)cc1)C(F)(F)F: 0.0

C13H18OSi (±1 kJ/mol):

C=C[C@H](Cc1ccccc1)OC/C=C\[SiH3]: 8.3
C=C[C@H](Cc1ccccc1)OC/C=C/[SiH3]: 0.0

C5H10O3S (±0.8 kJ/mol):

C[C@H](O)/C=C\S(C)(=O)=O: 2.9
C[C@H](O)/C=C/S(C)(=O)=O: 0.0

C4H10NO4P (±1.9 kJ/mol):

N[C@H]1CO[C@@H](P(=O)(O)O)C1: 101.3
COP(OC)OCC(N)=O: 236.6
CCNC(=O)CP(=O)(O)O: 0.0

C7H9F (±0.8 kJ/mol):

CC#C[C@H]1CC[C@@H]1F: 0.0
CC#C[C@H]1CC[C@H]1F: 7.9

C13H17FSi (±3 kJ/mol):

C[Si](C)(C)/C=C/C=C/c1ccc(F)cc1: 0.0
C[Si](C)(C)[C@H]1[C@H]2[C@H](c3ccc(F)cc3)[C@H]21: 144.2

C8H10O (±0.8 kJ/mol):

C=C/C=C\C=C/C(C)=O: 16.6
C=C/C=C/C=C\C(C)=O: 7.3
C=C/C=C/C=C/C(C)=O: 0.0
C=C/C=C\C=C\C(C)=O: 7.0

C8H8O2 (±1.9 kJ/mol):

C#CCC=C=CCC(=O)O: 170.8
C/C(C=O)=C\c1ccco1: 0.0